Conformers, calculated (gas phase, atoms numbered as in the SMILES, hydrogens last, ±0.4 kJ/mol)

O=C(O[C@H]1CCCS1)c1ccccc1

conformer: shape | energy above the lowest (kJ/mol)
1: O1-C2-O3-C4 -3°; C2-O3-C4-C5 171°; O1-C2-C9-C10 -1° | 0.00
2: O1-C2-O3-C4 -2°; C2-O3-C4-C5 83°; O1-C2-C9-C10 176° | 3.32
3: O1-C2-O3-C4 -1°; C2-O3-C4-C5 170°; O1-C2-C9-C10 178° | 6.24
4: O1-C2-O3-C4 -2°; C2-O3-C4-C5 79°; O1-C2-C9-C10 180° | 10.23

COC(=O)c1ccnc(C(F)(F)F)c1

1: C1-O2-C3-O4 0°; O2-C3-C5-C6 -178°; N8-C9-C10-F11 -180° | 0.00
2: C1-O2-C3-O4 0°; O2-C3-C5-C6 0°; N8-C9-C10-F11 60° | 0.71
3: C1-O2-C3-O4 0°; O2-C3-C5-C6 179°; N8-C9-C10-F11 0° | 3.49
4: C1-O2-C3-O4 0°; O2-C3-C5-C6 0°; N8-C9-C10-F11 121° | 4.37

OC[C@H](Cc1ccc(F)cc1)[C@H]1CO1

1: H15-O1-C2-C3 57°; O1-C2-C3-C4 54°; C2-C3-C4-C5 59°; C3-C4-C5-C6 -94°; C2-C3-C12-C13 -35°; hydrogen bond O1-H···O14 2.02 Å | 0.00
2: H15-O1-C2-C3 46°; O1-C2-C3-C4 58°; C2-C3-C4-C5 175°; C3-C4-C5-C6 104°; C2-C3-C12-C13 -23°; hydrogen bond O1-H···O14 1.99 Å | 2.74
3: H15-O1-C2-C3 171°; O1-C2-C3-C4 56°; C2-C3-C4-C5 59°; C3-C4-C5-C6 78°; C2-C3-C12-C13 -142° | 4.67
4: H15-O1-C2-C3 -44°; O1-C2-C3-C4 -168°; C2-C3-C4-C5 65°; C3-C4-C5-C6 68°; C2-C3-C12-C13 -133°; hydrogen bond O1-H···O14 2.07 Å | 5.62
5: H15-O1-C2-C3 -174°; O1-C2-C3-C4 -61°; C2-C3-C4-C5 174°; C3-C4-C5-C6 -75°; C2-C3-C12-C13 -142° | 6.05

OC[C@H](Cc1ccc(F)cc1)[C@@H]1CO1

1: H15-O1-C2-C3 50°; O1-C2-C3-C4 53°; C2-C3-C4-C5 58°; C3-C4-C5-C6 85°; C2-C3-C12-C13 130°; hydrogen bond O1-H···O14 2.06 Å | 0.00
2: H15-O1-C2-C3 -60°; O1-C2-C3-C4 -168°; C2-C3-C4-C5 178°; C3-C4-C5-C6 -75°; C2-C3-C12-C13 45°; hydrogen bond O1-H···O14 2.02 Å | 0.17
3: H15-O1-C2-C3 -57°; O1-C2-C3-C4 -166°; C2-C3-C4-C5 -63°; C3-C4-C5-C6 -92°; C2-C3-C12-C13 39°; hydrogen bond O1-H···O14 2.01 Å | 0.98
4: H15-O1-C2-C3 -175°; O1-C2-C3-C4 -56°; C2-C3-C4-C5 -60°; C3-C4-C5-C6 -88°; C2-C3-C12-C13 -99° | 2.52
5: H15-O1-C2-C3 -179°; O1-C2-C3-C4 50°; C2-C3-C4-C5 60°; C3-C4-C5-C6 -99°; C2-C3-C12-C13 28° | 5.14

O=C(Nc1nnc2c(n1)OCCC2)c1cc(C(F)(F)F)ccn1

1: O1-C2-N3-C4 -2°; C2-N3-C4-N5 -178°; O1-C2-C14-C15 0°; C15-C16-C17-F18 -133° | 0.00
2: O1-C2-N3-C4 0°; C2-N3-C4-N5 -178°; O1-C2-C14-C15 -1°; C15-C16-C17-F18 -159° | 0.05
3: O1-C2-N3-C4 1°; C2-N3-C4-N5 173°; O1-C2-C14-C15 -1°; C15-C16-C17-F18 -153° | 0.15
4: O1-C2-N3-C4 1°; C2-N3-C4-N5 -1°; O1-C2-C14-C15 0°; C15-C16-C17-F18 -84°; hydrogen bond N3-H···N23 2.13 Å | 4.10
5: O1-C2-N3-C4 -160°; C2-N3-C4-N5 -168°; O1-C2-C14-C15 41°; C15-C16-C17-F18 15° | 16.23

CS(=O)(=O)/C(=N/O)c1ccoc1

1: C1-S2-C5-N6 -1°; C5-N6-O7-H16 180°; S2-C5-C8-C9 1° | 0.00
2: C1-S2-C5-N6 7°; C5-N6-O7-H16 179°; S2-C5-C8-C9 -161° | 3.27
3: C1-S2-C5-N6 107°; C5-N6-O7-H16 -177°; S2-C5-C8-C9 -11° | 9.56
4: C1-S2-C5-N6 -106°; C5-N6-O7-H16 177°; S2-C5-C8-C9 -153° | 9.82